Vibrations of C#CCC/C(=N/CBr)OC, C7H10BrNO, calculated (isolated molecules, harmonic)

Harmonic vibrations (cm^-1): 36, 46, 62, 98, 103, 125, 197, 203, 250, 301, 338, 360, 469, 525, 563, 637, 644, 654, 681, 792, 813, 943, 967, 1037, 1072, 1101, 1128, 1178, 1187, 1198, 1243, 1250, 1282, 1324, 1326, 1420, 1470, 1483, 1488, 1505, 1512, 1515, 1714, 2177, 3044, 3051, 3078, 3084, 3095, 3122, 3128, 3168, 3185, 3465
Zero-point energy: 99.8 kcal/mol
Entropy at 298.15 K (vibrations below 60 cm^-1 counted as 60): 464.6 J/(mol K)
Rotational constants (GHz): 1.730, 0.381, 0.337